**Bond strengths, calculated (isolated molecules, 298.15 K, from a machine-learned potential, ±0.5 kcal/mol)**

CS(=O)(=O)OCC(=O)OCCO:

{"bond": "C-S", "radicals_formed": "[CH3] + O=C(CO[S](=O)=O)OCCO", "bond_dissociation_enthalpy_kcal_per_mol": 79.9}
{"bond": "O-S", "radicals_formed": "C[S](=O)=O + [O]CC(=O)OCCO", "bond_dissociation_enthalpy_kcal_per_mol": 83.3}
{"bond": "C-O", "radicals_formed": "CS([O])(=O)=O + [CH2]C(=O)OCCO", "bond_dissociation_enthalpy_kcal_per_mol": 82.3}
{"bond": "C-C", "radicals_formed": "[CH2]OS(C)(=O)=O + O=[C]OCCO", "bond_dissociation_enthalpy_kcal_per_mol": 92.5}
{"bond": "C-O", "radicals_formed": "CS(=O)(=O)OC[C]=O + [O]CCO", "bond_dissociation_enthalpy_kcal_per_mol": 101.2}
{"bond": "C-O", "radicals_formed": "CS(=O)(=O)OCC([O])=O + [CH2]CO", "bond_dissociation_enthalpy_kcal_per_mol": 94.2}
{"bond": "C-C", "radicals_formed": "[CH2]OC(=O)COS(C)(=O)=O + [CH2]O", "bond_dissociation_enthalpy_kcal_per_mol": 88.4}
{"bond": "C-O", "radicals_formed": "[CH2]COC(=O)COS(C)(=O)=O + [OH]", "bond_dissociation_enthalpy_kcal_per_mol": 95.9}
{"bond": "C-H", "radicals_formed": "[CH2]S(=O)(=O)OCC(=O)OCCO + [H]", "bond_dissociation_enthalpy_kcal_per_mol": 105.7}
{"bond": "C-H", "radicals_formed": "CS(=O)(=O)O[CH]C(=O)OCCO + [H]", "bond_dissociation_enthalpy_kcal_per_mol": 96.0}
{"bond": "C-H", "radicals_formed": "CS(=O)(=O)OCC(=O)O[CH]CO + [H]", "bond_dissociation_enthalpy_kcal_per_mol": 100.1}
{"bond": "C-H", "radicals_formed": "CS(=O)(=O)OCC(=O)OC[CH]O + [H]", "bond_dissociation_enthalpy_kcal_per_mol": 94.1}
{"bond": "O-H", "radicals_formed": "CS(=O)(=O)OCC(=O)OCC[O] + [H]", "bond_dissociation_enthalpy_kcal_per_mol": 107.5}

CS(=O)(=O)OCC(=O)OCCc1ccccc1:

{"bond": "C-S", "radicals_formed": "[CH3] + O=C(CO[S](=O)=O)OCCc1ccccc1", "bond_dissociation_enthalpy_kcal_per_mol": 79.4}
{"bond": "O-S", "radicals_formed": "C[S](=O)=O + [O]CC(=O)OCCc1ccccc1", "bond_dissociation_enthalpy_kcal_per_mol": 84.3}
{"bond": "C-O", "radicals_formed": "CS([O])(=O)=O + [CH2]C(=O)OCCc1ccccc1", "bond_dissociation_enthalpy_kcal_per_mol": 83.2}
{"bond": "C-C", "radicals_formed": "[CH2]OS(C)(=O)=O + O=[C]OCCc1ccccc1", "bond_dissociation_enthalpy_kcal_per_mol": 93.2}
{"bond": "C-O", "radicals_formed": "CS(=O)(=O)OC[C]=O + [O]CCc1ccccc1", "bond_dissociation_enthalpy_kcal_per_mol": 102.6}
{"bond": "C-O", "radicals_formed": "CS(=O)(=O)OCC([O])=O + [CH2]Cc1ccccc1", "bond_dissociation_enthalpy_kcal_per_mol": 95.2}
{"bond": "C-C", "radicals_formed": "[CH2]OC(=O)COS(C)(=O)=O + [CH2]c1ccccc1", "bond_dissociation_enthalpy_kcal_per_mol": 80.0}
{"bond": "C-C", "radicals_formed": "[CH2]COC(=O)COS(C)(=O)=O + [c]1ccccc1", "bond_dissociation_enthalpy_kcal_per_mol": 105.2}
{"bond": "C-H", "radicals_formed": "[CH2]S(=O)(=O)OCC(=O)OCCc1ccccc1 + [H]", "bond_dissociation_enthalpy_kcal_per_mol": 104.8}
{"bond": "C-H", "radicals_formed": "CS(=O)(=O)O[CH]C(=O)OCCc1ccccc1 + [H]", "bond_dissociation_enthalpy_kcal_per_mol": 95.6}
{"bond": "C-H", "radicals_formed": "CS(=O)(=O)OCC(=O)O[CH]Cc1ccccc1 + [H]", "bond_dissociation_enthalpy_kcal_per_mol": 100.1}
{"bond": "C-H", "radicals_formed": "CS(=O)(=O)OCC(=O)OC[CH]c1ccccc1 + [H]", "bond_dissociation_enthalpy_kcal_per_mol": 90.3}
{"bond": "C-H", "radicals_formed": "CS(=O)(=O)OCC(=O)OCCc1[c]cccc1 + [H]", "bond_dissociation_enthalpy_kcal_per_mol": 112.3}
{"bond": "C-H", "radicals_formed": "CS(=O)(=O)OCC(=O)OCCc1c[c]ccc1 + [H]", "bond_dissociation_enthalpy_kcal_per_mol": 112.6}
{"bond": "C-H", "radicals_formed": "CS(=O)(=O)OCC(=O)OCCc1cc[c]cc1 + [H]", "bond_dissociation_enthalpy_kcal_per_mol": 112.9}

CS(=O)CC(=O)OCBr:

{"bond": "C-S", "radicals_formed": "[CH3] + O=[S]CC(=O)OCBr", "bond_dissociation_enthalpy_kcal_per_mol": 56.0}
{"bond": "C-S", "radicals_formed": "C[S]=O + [CH2]C(=O)OCBr", "bond_dissociation_enthalpy_kcal_per_mol": 47.8}
{"bond": "C-C", "radicals_formed": "[CH2]S(C)=O + O=[C]OCBr", "bond_dissociation_enthalpy_kcal_per_mol": 92.3}
{"bond": "C-O", "radicals_formed": "CS(=O)C[C]=O + [O]CBr", "bond_dissociation_enthalpy_kcal_per_mol": 96.3}
{"bond": "C-O", "radicals_formed": "CS(=O)CC([O])=O + [CH2]Br", "bond_dissociation_enthalpy_kcal_per_mol": 88.3}
{"bond": "C-Br", "radicals_formed": "[CH2]OC(=O)CS(C)=O + [Br]", "bond_dissociation_enthalpy_kcal_per_mol": 68.3}
{"bond": "C-H", "radicals_formed": "[CH2]S(=O)CC(=O)OCBr + [H]", "bond_dissociation_enthalpy_kcal_per_mol": 102.6}
{"bond": "C-H", "radicals_formed": "CS(=O)[CH]C(=O)OCBr + [H]", "bond_dissociation_enthalpy_kcal_per_mol": 94.8}
{"bond": "C-H", "radicals_formed": "CS(=O)CC(=O)O[CH]Br + [H]", "bond_dissociation_enthalpy_kcal_per_mol": 100.1}

CS(=O)CC(=O)OCC(F)(F)F:

{"bond": "C-S", "radicals_formed": "[CH3] + O=[S]CC(=O)OCC(F)(F)F", "bond_dissociation_enthalpy_kcal_per_mol": 55.8}
{"bond": "C-S", "radicals_formed": "C[S]=O + [CH2]C(=O)OCC(F)(F)F", "bond_dissociation_enthalpy_kcal_per_mol": 48.1}
{"bond": "C-C", "radicals_formed": "[CH2]S(C)=O + O=[C]OCC(F)(F)F", "bond_dissociation_enthalpy_kcal_per_mol": 92.6}
{"bond": "C-O", "radicals_formed": "CS(=O)C[C]=O + [O]CC(F)(F)F", "bond_dissociation_enthalpy_kcal_per_mol": 99.6}
{"bond": "C-O", "radicals_formed": "CS(=O)CC([O])=O + [CH2]C(F)(F)F", "bond_dissociation_enthalpy_kcal_per_mol": 89.2}
{"bond": "C-C", "radicals_formed": "[CH2]OC(=O)CS(C)=O + F[C](F)F", "bond_dissociation_enthalpy_kcal_per_mol": 96.5}
{"bond": "C-F", "radicals_formed": "CS(=O)CC(=O)OC[C](F)F + [F]", "bond_dissociation_enthalpy_kcal_per_mol": 126.7}
{"bond": "C-H", "radicals_formed": "[CH2]S(=O)CC(=O)OCC(F)(F)F + [H]", "bond_dissociation_enthalpy_kcal_per_mol": 102.3}
{"bond": "C-H", "radicals_formed": "CS(=O)[CH]C(=O)OCC(F)(F)F + [H]", "bond_dissociation_enthalpy_kcal_per_mol": 95.1}
{"bond": "C-H", "radicals_formed": "CS(=O)CC(=O)O[CH]C(F)(F)F + [H]", "bond_dissociation_enthalpy_kcal_per_mol": 100.7}